# Calculated electron affinities of radicals (isolated molecules, 298.15 K, machine-learned potential, ±1.9 kJ/mol)

radical	anion	electron affinity (kJ/mol)
COc1c[nH]c([NH])n1	COc1c[nH]c([NH-])n1	129.8
COC1=C[N]C(N)=N1	COc1c[n-]c(N)n1	150.1
[CH2]C(=O)N(C)CO	[CH2-]C(=O)N(C)CO	186.2
[CH2]C(=O)OCC(O)CF	[CH2-]C(=O)OCC(O)CF	229.4
CC(=O)OCC([O])CF	CC(=O)OCC([O-])CF	248.1
CC(=O)N(C)C[O]	CC(=O)N(C)C[O-]	251.2